Electron affinities of radicals, computed (gas phase, 298.15 K, ±2 kJ/mol)

radical	anion	electron affinity (kJ/mol)
[NH]S(=O)(=O)CSC1CCC1	[NH-]S(=O)(=O)CSC1CCC1	337.2
NS(=O)(=O)[CH]SC1CCC1	NS(=O)(=O)[CH-]SC1CCC1	218.1